Calculated bonds broken and formed (gas phase, 298.15 K, bond dissociation enthalpies in kJ/mol, machine-learned potential, ±2 kJ/mol)

C=CN1CCC(Cl)C1 + chlorine, ClCl -> vinyl chloride, C=CCl + ClC1CCN(Cl)C1: ΔH 13 kJ/mol
  broken: C-N in C=CN1CCC(Cl)C1 394, Cl-Cl in chlorine, ClCl 242
  formed: C-Cl in vinyl chloride, C=CCl 396, N-Cl in ClC1CCN(Cl)C1 227

C=CN1CCC(N)C1 + hydrogen peroxide, OO -> water, O + C=C(O)N1CCC(N)C1: ΔH -292 kJ/mol
  broken: H-C in C=CN1CCC(N)C1 445, O-O in hydrogen peroxide, OO 210
  formed: H-O in water, O 496, C-O in C=C(O)N1CCC(N)C1 451

C=CN1CCC(NC(C)=O)C1 + hydrogen chloride, Cl -> acetyl chloride, CC(=O)Cl + C=CN1CCC(N)C1: ΔH 65 kJ/mol
  broken: C-N in C=CN1CCC(NC(C)=O)C1 405, Cl-H in hydrogen chloride, Cl 431
  formed: C-Cl in acetyl chloride, CC(=O)Cl 352, N-H in C=CN1CCC(N)C1 419

C=CN1CCC(OC(C)=O)C1 + hydrogen fluoride, F -> CC(=O)F + C=CN1CCC(O)C1: ΔH 36 kJ/mol
  broken: C-O in C=CN1CCC(OC(C)=O)C1 420, F-H in hydrogen fluoride, F 570
  formed: C-F in CC(=O)F 509, O-H in C=CN1CCC(O)C1 445